# Bond lengths and angles, calculated (gas phase, atoms numbered as in the SMILES, hydrogens last)

## C[S@@](=O)[C@H]1C=C[C@@H]([N+](=O)[O-])C=C1

bond: length (Å)
C1-S2: 1.792
S2=O3: 1.481
S2-C4: 1.856
C4-C5: 1.485
C5=C6: 1.333
C6-C7: 1.497
C7-N8: 1.529
N8=O9: 1.219
N8-O10: 1.219
C7-C11: 1.490
C11=C12: 1.333
C12-C4: 1.487

angle: value (degrees)
C1-S2-O3: 107.0
C1-S2-C4: 98.1
O3-S2-C4: 105.7
S2-C4-C5: 110.5
S2-C4-C12: 110.1
C5-C4-C12: 114.5
C4-C5-C6: 122.9
C5-C6-C7: 122.5
C6-C7-N8: 106.7
C6-C7-C11: 114.4
N8-C7-C11: 110.0
C7-N8-O9: 118.2
C7-N8-O10: 116.1
O9-N8-O10: 125.7

## C#C[C@@H]1C[C@@H](B(O)OC#N)CC[C@@H]1Sc1nn[nH]c1CO

bond: length (Å)
C1#C2: 1.206
C2-C3: 1.466
C3-C4: 1.537
C4-C5: 1.529
C5-B6: 1.559
B6-O7: 1.344
B6-O8: 1.417
O8-C9: 1.290
C9#N10: 1.159
C5-C11: 1.544
C11-C12: 1.527
C12-C13: 1.520
C13-S14: 1.823
S14-C15: 1.744
C15:N16: 1.368
N16:N17: 1.301
N17:N18: 1.342
N18:C19: 1.346
C19-C20: 1.486
C20-O21: 1.421
C13-C3: 1.535
C19:C15: 1.375

angle: value (degrees)
C1-C2-C3: 178.6
C2-C3-C4: 110.7
C2-C3-C13: 112.0
C4-C3-C13: 109.0
C3-C4-C5: 111.8
C4-C5-B6: 112.6
C4-C5-C11: 110.1
B6-C5-C11: 109.9
C5-B6-O7: 123.3
C5-B6-O8: 121.9
O7-B6-O8: 114.8
B6-O8-C9: 120.9
O8-C9-N10: 177.9
C5-C11-C12: 110.9